## Deprotonation enthalpies, calculated (gas phase, 298.15 K, from a machine-learned potential, ±0.4 kcal/mol)

### N#CCSCN

| ion formed | atom | deprotonation enthalpy (kcal/mol) |
| --- | --- | --- |
| N#C[CH-]SCN | C | 353.1 |

### N#CCSCO

| ion formed | atom | deprotonation enthalpy (kcal/mol) |
| --- | --- | --- |
| N#C[CH-]SCO | C | 349.6 |

### N#CCSCS

| ion formed | atom | deprotonation enthalpy (kcal/mol) |
| --- | --- | --- |
| N#CCSC[S-] | S | 335.7 |
| N#C[CH-]SCS | C | 352.1 |

### NC(=O)CSCC1CC1

| ion formed | atom | deprotonation enthalpy (kcal/mol) |
| --- | --- | --- |
| [NH-]C(=O)CSCC1CC1 | N | 357.1 |
| NC(=O)[CH-]SCC1CC1 | C | 361.9 |

### NC(=O)CSCC=O

| ion formed | atom | deprotonation enthalpy (kcal/mol) |
| --- | --- | --- |
| NC(=O)CS[CH-]C=O | C | 337.1 |
| [NH-]C(=O)CSCC=O | N | 349.6 |
| NC(=O)[CH-]SCC=O | C | 354.4 |

### NC(=O)CSCF

| ion formed | atom | deprotonation enthalpy (kcal/mol) |
| --- | --- | --- |
| [NH-]C(=O)CSCF | N | 351.1 |
| NC(=O)[CH-]SCF | C | 356.7 |

### NCCSCC(=O)O

| ion formed | atom | deprotonation enthalpy (kcal/mol) |
| --- | --- | --- |
| NCCSCC(=O)[O-] | O | 335.0 |
| NCCS[CH-]C(=O)O | C | 350.2 |

### NCCSCC(N)=O

| ion formed | atom | deprotonation enthalpy (kcal/mol) |
| --- | --- | --- |
| [NH-]C(=O)CSCCN | N | 351.5 |
| NCCS[CH-]C(N)=O | C | 359.6 |